A distorted molecule, calculated positions (Å), relaxed positions (Å), forces (eV/Å, ±0.009) and work on the way back, half of force times distance (eV). Atoms in the order of the SMILES, hydrogens last

## OC[C@H]1C[C@H]1/C=C/c1ccncc1

Positions:
O1 3.090 0.181 -0.891
C2 2.979 1.323 -0.122
C3 2.612 1.099 1.332
C4 1.608 1.927 1.999
C5 1.253 0.536 1.650
C6 0.227 0.327 0.631
C7 -0.698 -0.758 0.579
C8 -1.658 -1.007 -0.402
C9 -2.343 -2.232 -0.390
C10 -3.312 -2.377 -1.242
N11 -3.664 -1.583 -2.245
C12 -2.909 -0.376 -2.306
C13 -2.051 -0.062 -1.418
H14 2.299 -0.477 -0.778
H15 2.117 1.921 -0.615
H16 3.850 2.047 -0.263
H17 3.429 0.532 1.815
H18 1.237 2.740 1.465
H19 1.891 2.107 3.042
H20 1.302 -0.234 2.533
H21 0.085 1.063 -0.150
H22 -0.537 -1.562 1.320
H23 -2.113 -2.896 0.474
H24 -3.922 -3.365 -1.318
H25 -3.318 0.308 -3.022
H26 -1.524 0.854 -1.568

Relaxed positions:
O1 3.118 0.150 -0.934
C2 2.916 1.327 -0.172
C3 2.619 1.033 1.269
C4 1.687 1.913 2.039
C5 1.244 0.519 1.661
C6 0.202 0.328 0.642
C7 -0.608 -0.739 0.601
C8 -1.655 -0.985 -0.394
C9 -2.374 -2.179 -0.357
C10 -3.360 -2.420 -1.307
N11 -3.680 -1.564 -2.278
C12 -2.991 -0.417 -2.309
C13 -1.991 -0.084 -1.409
H14 2.346 -0.409 -0.811
H15 2.117 1.939 -0.604
H16 3.839 1.897 -0.257
H17 3.440 0.588 1.817
H18 1.224 2.728 1.502
H19 1.897 2.113 3.079
H20 1.237 -0.213 2.458
H21 0.101 1.105 -0.107
H22 -0.494 -1.506 1.360
H23 -2.166 -2.920 0.403
H24 -3.920 -3.345 -1.284
H25 -3.258 0.273 -3.099
H26 -1.490 0.867 -1.507

Forces:
O1 -0.688 -2.866 -0.247
C2 -2.406 2.761 -0.779
C3 1.897 -1.537 -1.872
C4 1.792 -0.034 2.712
C5 -0.690 -2.179 1.528
C6 -2.684 -2.640 -0.474
C7 4.353 1.989 2.083
C8 -1.624 0.237 -1.719
C9 3.917 1.654 4.370
C10 -5.202 -3.907 -4.370
N11 1.433 2.215 -0.048
C12 -6.148 -3.505 -2.931
C13 4.680 0.373 3.840
H14 2.081 2.305 0.057
H15 1.011 -0.369 0.944
H16 -0.654 -1.578 0.234
H17 -0.585 0.857 0.352
H18 -0.774 1.059 -0.771
H19 -0.690 0.220 -0.339
H20 -0.429 1.533 -1.875
H21 0.292 0.246 0.086
H22 -0.220 0.531 -0.290
H23 -0.371 0.198 -1.090
H24 1.081 1.654 0.658
H25 0.343 0.196 -0.508
H26 0.285 0.586 0.451

Work:
O1 0.040
C2 0.101
C3 0.116
C4 0.125
C5 0.030
C6 0.030
C7 0.238
C8 -0.007
C9 0.055
C10 0.351
N11 0.010
C12 0.328
C13 0.154
H14 0.126
H15 0.002
H16 0.123
H17 0.021
H18 -0.016
H19 -0.008
H20 0.100
H21 0.009
H22 0.004
H23 0.046
H24 0.029
H25 0.026
H26 0.022

Sum of the work: 2.058 eV. Energy above the relaxed shape: 2.057 eV